Computed vibrations (gas phase, harmonic)

**C=C(C)/C=C(\C1CC1)N(C)C, C10H17N**

Harmonic vibrations (cm^-1): 34, 80, 103, 123, 156, 187, 192, 213, 240, 285, 308, 327, 373, 401, 450, 504, 516, 584, 636, 698, 755, 806, 831, 850, 877, 896, 919, 955, 972, 1026, 1030, 1060, 1069, 1078, 1080, 1097, 1125, 1135, 1170, 1183, 1205, 1229, 1264, 1275, 1354, 1367, 1411, 1439, 1446, 1449, 1471, 1473, 1488, 1496, 1501, 1505, 1512, 1514, 1529, 1660, 1685, 2963, 2969, 3026, 3084, 3086, 3090, 3124, 3129, 3141, 3145, 3150, 3151, 3156, 3174, 3230, 3241, 3244
Zero-point energy: 656 kJ/mol
Entropy at 298.15 K (vibrations below 60 cm^-1 counted as 60): 456.2 J/(mol K)
Rotational constants (GHz): 1.440, 0.850, 0.613

**NC[C@H](C/C=C\c1nccnn1)Cc1nonc1CCl, C12H15ClN6O**

Harmonic vibrations (cm^-1): 22, 26, 45, 51, 65, 78, 99, 103, 124, 132, 170, 192, 220, 229, 252, 282, 325, 361, 368, 383, 406, 409, 468, 479, 519, 598, 631, 638, 677, 706, 721, 754, 769, 779, 823, 830, 854, 872, 878, 891, 907, 926, 940, 950, 994, 1005, 1011, 1020, 1036, 1050, 1072, 1077, 1112, 1120, 1129, 1153, 1183, 1185, 1201, 1249, 1264, 1286, 1302, 1308, 1316, 1329, 1330, 1371, 1393, 1402, 1417, 1430, 1454, 1473, 1481, 1487, 1490, 1518, 1529, 1574, 1590, 1621, 1659, 1691, 2989, 3025, 3034, 3050, 3059, 3099, 3118, 3120, 3154, 3179, 3187, 3191, 3212, 3501, 3591
Zero-point energy: 722 kJ/mol
Entropy at 298.15 K (vibrations below 60 cm^-1 counted as 60): 593.7 J/(mol K)
Rotational constants (GHz): 0.365, 0.257, 0.205

**C#C[C@H](O)CCOC, C6H10O2**

Harmonic vibrations (cm^-1): 46, 96, 153, 165, 214, 236, 283, 334, 395, 471, 537, 564, 642, 658, 664, 816, 862, 957, 974, 1061, 1092, 1133, 1167, 1190, 1218, 1257, 1274, 1326, 1356, 1387, 1434, 1462, 1472, 1486, 1500, 1512, 1529, 2164, 2998, 3006, 3038, 3055, 3066, 3074, 3108, 3147, 3462, 3747
Zero-point energy: 399 kJ/mol
Entropy at 298.15 K (vibrations below 60 cm^-1 counted as 60): 391.0 J/(mol K)
Rotational constants (GHz): 2.781, 1.405, 1.256